Geometry and vibrations (calculated, gas phase, Å, at the energy minimum)

**COCCC[C@H](Cl)NC(C)=O, C7H14ClNO2**

25
COCCC[C@H](Cl)NC(C)=O C7H14ClNO2
C 1.8108 -1.3679 -1.6772
O 1.0648 -0.2508 -1.2431
C 1.8964 0.7545 -0.6858
C 1.0187 1.8082 -0.0401
C 0.5077 1.5082 1.3694
C -0.2750 0.2198 1.5842
Cl 0.8826 -1.1700 1.8930
N -1.1535 -0.0963 0.5205
C -2.3781 -0.6655 0.7659
C -3.0925 -1.1758 -0.4588
O -2.8581 -0.7386 1.8792
H 2.3347 -1.8314 -0.8381
H 2.5377 -1.0755 -2.4399
H 1.1114 -2.0813 -2.1036
H 2.5767 0.3064 0.0455
H 2.4980 1.1986 -1.4862
H 1.5874 2.7376 0.0155
H 0.1796 2.0015 -0.7111
H 1.3353 1.5185 2.0778
H -0.1656 2.3199 1.6546
H -0.8606 0.2663 2.4954
H -0.7145 -0.2352 -0.3791
H -3.1095 -2.2634 -0.4149
H -2.6143 -0.8636 -1.3843
H -4.1201 -0.8241 -0.4389

Vibrational wavenumbers, cm⁻¹: 14, 50, 66, 88, 95, 114, 139, 167, 224, 243, 273, 321, 340, 376, 442, 489, 578, 591, 622, 664, 724, 812, 876, 910, 965, 992, 1026, 1038, 1060, 1104, 1121, 1162, 1186, 1200, 1217, 1251, 1272, 1277, 1303, 1324, 1355, 1395, 1405, 1410, 1433, 1478, 1481, 1482, 1488, 1497, 1499, 1512, 1526, 1556, 1766, 2997, 3007, 3036, 3042, 3053, 3058, 3072, 3087, 3104, 3139, 3140, 3154, 3156, 3549
Zero-point energy: 559.8 kJ/mol
Entropy at 298.15 K (vibrations below 60 cm^-1 counted as 60): 482.4 J/(mol K)
Rotational constants (GHz): 1.150, 0.650, 0.588

**COCCC[C@H](Cl)OC(C)=O, C7H13ClO3**

24
COCCC[C@H](Cl)OC(C)=O C7H13ClO3
C -0.7193 -2.2063 2.4188
O -0.5929 -0.8372 2.1106
C 0.7558 -0.4215 2.1527
C 0.8252 1.0477 1.7931
C 0.1126 1.3868 0.4891
C 0.5226 0.5260 -0.6780
Cl 2.2823 0.6713 -1.0081
O -0.1882 0.9654 -1.8115
C -0.3847 0.0374 -2.7905
C -1.0618 0.6625 -3.9688
O -0.0462 -1.1085 -2.6928
H -1.7746 -2.4570 2.3681
H -0.3458 -2.4187 3.4250
H -0.1673 -2.8231 1.7032
H 1.1693 -0.5854 3.1545
H 1.3515 -1.0222 1.4534
H 1.8749 1.3363 1.7330
H 0.3700 1.6327 2.5925
H 0.2832 2.4303 0.2256
H -0.9610 1.2404 0.6102
H 0.3428 -0.5317 -0.5203
H -1.3404 -0.1106 -4.6755
H -1.9353 1.2229 -3.6462
H -0.3726 1.3625 -4.4378

Vibrational wavenumbers, cm⁻¹: 34, 40, 59, 78, 94, 103, 135, 167, 216, 256, 273, 310, 359, 397, 432, 491, 579, 596, 651, 689, 788, 884, 921, 958, 989, 1026, 1064, 1072, 1087, 1120, 1150, 1175, 1189, 1199, 1245, 1255, 1260, 1303, 1333, 1359, 1396, 1403, 1418, 1434, 1480, 1480, 1484, 1487, 1490, 1501, 1514, 1539, 1822, 2981, 2997, 3016, 3054, 3058, 3063, 3068, 3103, 3116, 3142, 3145, 3153, 3184
Zero-point energy: 525.5 kJ/mol
Entropy at 298.15 K (vibrations below 60 cm^-1 counted as 60): 484.9 J/(mol K)
Rotational constants (GHz): 1.276, 0.540, 0.457